Binding of pairs of molecules (calculated, isolated molecules, best geometry found, against the relaxed molecules far apart, ±0.4 kJ/mol):

| pair | interaction energy (kJ/mol) | closest contact |
| --- | --- | --- |
| CC[C@@H](Cl)CO with C=O | -21.8 | H···O 1.91 Å |
| C/N=C/OC with CC#N | -17.0 | N···H 2.38 Å |
| C=C(C)/C=C/C with COC=O | -15.5 | H···O 2.69 Å |